## Bond lengths and angles of O=C(Cc1ccco1)NCO (computed, isolated molecules, atoms numbered as in the SMILES, hydrogens last)

bond: length (Å)
O1=C2: 1.222
C2-C3: 1.522
C3-C4: 1.483
C4:C5: 1.355
C5:C6: 1.434
C6:C7: 1.352
C7:O8: 1.365
C2-N9: 1.353
N9-C10: 1.446
C10-O11: 1.402
O8:C4: 1.369
C3-H12: 1.092
C3-H13: 1.087
C5-H14: 1.075
C6-H15: 1.075
C7-H16: 1.074
N9-H17: 1.005
C10-H18: 1.089
C10-H19: 1.085
O11-H20: 0.963

angle: value (degrees)
O1-C2-C3: 120.8
O1-C2-N9: 121.9
C3-C2-N9: 117.3
C2-C3-C4: 116.6
C3-C4-C5: 133.2
C3-C4-O8: 116.9
C5-C4-O8: 109.9
C4-C5-C6: 106.6
C5-C6-C7: 106.1
C6-C7-O8: 110.5
C7-O8-C4: 106.9
C2-N9-C10: 118.2
N9-C10-O11: 113.0